Isomers, computed (gas phase, 298.15 K):

C7H13NSi (±0.19 kcal/mol):

isomer	relative enthalpy (kcal/mol)
C/C(=C/C#N)[Si](C)(C)C	0.0
C/C(=C\C#N)[Si](C)(C)C	0.6

C7H11NO3 (±0.5 kcal/mol):

isomer	relative enthalpy (kcal/mol)
C=CC[C@H](NC(C)=O)C(=O)O	0.0
CC[C@H](O)/C=C/C(=O)C(N)=O	16.0
NC(=O)[C@H](O)C(=O)CC1CC1	20.1
C=C[C@H](OC(C)=N)OC(C)=O	22.6
CC(=O)ON1CCCCC1=O	29.0
CN(C)C(=O)CC(=O)[C@H]1CO1	43.0
C=C[C@H](N)O/C=C\OC(C)=O	44.1
C#C[C@H](O)C(=O)OCN(C)C	64.6

C12H16F3N (±0.7 kcal/mol):

isomer	relative enthalpy (kcal/mol)
CCc1cc(C(C)(C)C)cc(C(F)(F)F)n1	0.0
CC(C)(C)CNc1cccc(C(F)(F)F)c1	3.4
CCC[C@H](CN)c1ccc(C(F)(F)F)cc1	4.9

C10H10O5 (±0.7 kcal/mol):

isomer	relative enthalpy (kcal/mol)
CC(=O)OCOC(=O)c1cccc(O)c1	0.0
COC(=O)c1cccc(C(=O)OCO)c1	0.6
CC(=O)Oc1cccc(C(=O)OCO)c1	1.0
O=C(O)COC(=O)c1cccc(CO)c1	1.3
COCOC(=O)c1cccc(C(=O)O)c1	3.5
CC(=O)O[C@H]1C(=O)OC[C@@H]1c1ccco1	19.8
O=C(O)CCC(=O)C(=O)Cc1ccco1	23.0
CC(=O)O/C(O)=C/C(=O)Cc1ccco1	25.5
COC(=O)/C(O)=C/C(=O)Cc1ccco1	33.9
COC(=O)CC(=O)C(=O)Cc1ccco1	35.6
CC(=O)OCc1cccc(C(=O)OO)c1	54.5
CC(=O)OOC(=O)COc1ccccc1	71.1

C5H6F2O (±0.4 kcal/mol):

isomer	relative enthalpy (kcal/mol)
O=C/C=C/CC(F)F	0.0
O=C1CC[C@H]1C(F)F	1.4
FC(F)[C@H]1C=COC1	3.4
O=CC/C=C/C(F)F	4.5
C=C[C@H](C=O)C(F)F	6.5
O=C(/C=C/CF)CF	9.3
C=CO[C@H](F)/C=C/F	23.4
FC(F)/C=C/[C@H]1CO1	26.6
C#CCOCC(F)F	39.6

C6H10O4 (±0.2 kcal/mol):

isomer	relative enthalpy (kcal/mol)
COC(=O)[C@H](O)C[C@H]1CO1	0.0
COC(=O)[C@H](O)C[C@@H]1CO1	0.8

C14H20F6N2OS (±0.3 kcal/mol):

isomer	relative enthalpy (kcal/mol)
CC[C@H]1CNCC[C@H]([C@](C)(OC(F)(F)F)C(F)(F)F)[C@]1(C#N)SC	0.0
CC[C@H]1CNCC[C@@H]([C@](C)(OC(F)(F)F)C(F)(F)F)[C@]1(C#N)SC	1.5
CC[C@H]1CNCC[C@H]([C@](C)(OC(F)(F)F)C(F)(F)F)[C@@]1(C#N)SC	2.1
CC[C@H]1CNCC[C@H]([C@@](C)(OC(F)(F)F)C(F)(F)F)[C@@]1(C#N)SC	4.1

C7H10ClNO (±0.2 kcal/mol):

isomer	relative enthalpy (kcal/mol)
NC(=O)/C=C\[C@H]1C[C@@H]1CCl	0.0
NC(=O)/C=C/[C@H]1C[C@H]1CCl	0.3
NC(=O)/C=C/[C@H]1C[C@@H]1CCl	0.7
NC(=O)/C=C\[C@H]1C[C@H]1CCl	1.7